Computed reaction energies (gas phase, 298.15 K, ±3 kJ/mol)

{"reaction": "NC(=O)C1CC(Br)CO1 + ammonia, N → NC(=O)C1CC(N)CO1 + hydrogen bromide, Br", "delta_h_kj_per_mol": 13, "delta_g_kj_per_mol": 16}